Conformers (computed, isolated molecules, atoms numbered as in the SMILES, hydrogens last, machine-learned potential, ±0.4 kJ/mol)

C[Si](C)(C)[C@@H]1CC[C@@H]2CCCCC[C@H](Nc3nccnn3)[C@H]2N1:

conformer: shape | ΔE (kJ/mol)
1: C1-Si2-C5-C6 -57°; C13-C14-N15-C16 86°; C14-N15-C16-N17 166° | 0.00
2: C1-Si2-C5-C6 60°; C13-C14-N15-C16 88°; C14-N15-C16-N17 -19°; hydrogen bond N15-H···N23 2.07 Å | 0.77
3: C1-Si2-C5-C6 -60°; C13-C14-N15-C16 90°; C14-N15-C16-N17 9° | 5.93
4: C1-Si2-C5-C6 -54°; C13-C14-N15-C16 84°; C14-N15-C16-N17 171° | 6.19

C[Si](C)(C)[C@@H]1CC[C@H]2CCCCC[C@H](Nc3nccnn3)[C@@H]2N1:

1: C1-Si2-C5-C6 -169°; C13-C14-N15-C16 69°; C14-N15-C16-N17 -174°; Si2 on C5 equatorial; C9 on C8 equatorial; C14 on C22 equatorial | 0.00
2: C1-Si2-C5-C6 -168°; C13-C14-N15-C16 70°; C14-N15-C16-N17 6°; Si2 on C5 equatorial; C9 on C8 equatorial; C14 on C22 equatorial | 2.51
3: C1-Si2-C5-C6 -167°; C13-C14-N15-C16 155°; C14-N15-C16-N17 -21°; Si2 on C5 equatorial; C9 on C8 equatorial; C14 on C22 equatorial | 9.93
4: C1-Si2-C5-C6 76°; C13-C14-N15-C16 -59°; C14-N15-C16-N17 -161°; Si2 on C5 equatorial; C9 on C8 equatorial; C14 on C22 equatorial | 14.94

C=C(Cl)c1c(N)c(B(O)O)c(NO)c2[nH]ncc12:

1: C1-C2-C4-C5 115°; C4-C5-N6-H21 -18°; C5-C7-B8-O9 -36°; C7-B8-O9-H23 178°; C7-B8-O10-H24 -5°; hydrogen bond N6-H···O9 2.01 Å; hydrogen bond O10-H···O13 1.86 Å | 0.00
2: C1-C2-C4-C5 -59°; C4-C5-N6-H21 -132°; C5-C7-B8-O9 35°; C7-B8-O9-H23 -4°; C7-B8-O10-H24 13°; hydrogen bond N12-H···O10 2.26 Å | 11.98
3: C1-C2-C4-C5 -57°; C4-C5-N6-H21 -137°; C5-C7-B8-O9 42°; C7-B8-O9-H23 -2°; C7-B8-O10-H24 14°; hydrogen bond N12-H···O10 2.22 Å | 13.72
4: C1-C2-C4-C5 123°; C4-C5-N6-H21 169°; C5-C7-B8-O9 48°; C7-B8-O9-H23 10°; C7-B8-O10-H24 5°; hydrogen bond N6-H···O9 2.27 Å | 16.37
5: C1-C2-C4-C5 -65°; C4-C5-N6-H21 138°; C5-C7-B8-O9 137°; C7-B8-O9-H23 -14°; C7-B8-O10-H24 2°; hydrogen bond N12-H···O9 2.23 Å | 16.53

C=C[C@@H]1C=C1Cl:

1: C1-C2-C3-C4 -149° | 0.00
2: C1-C2-C3-C4 -71° | 16.74